Reaction energies (calculated, isolated molecules, 298.15 K, from a machine-learned potential, ±0.7 kcal/mol)

{"reaction": "NC(CCO)C(=O)NCB(O)O + chlorine (ClCl) ⇌ NC(CCO)C(=O)NC(Cl)B(O)O + hydrogen chloride (Cl)", "type": "chlorination of a saturated carbon", "heat_of_reaction_kcal_per_mol": -26.8}
{"reaction": "NC(CCO)C(=O)NCB(O)O ⇌ NC(CC=O)C(=O)NCB(O)O + hydrogen ([H][H])", "type": "loss of hydrogen from the alcohol", "heat_of_reaction_kcal_per_mol": 18.1}
{"reaction": "NC(CCO)C(=O)NCB(O)O + water (O) ⇌ NC(CCO)C(=O)O + NCB(O)O", "type": "hydrolysis of the C(=O)-N bond", "heat_of_reaction_kcal_per_mol": 9.6}
{"reaction": "NC(CCO)C(=O)NCB(O)O + methane (C) ⇌ CC(=O)NCB(O)O + NCCCO", "type": "exchange of groups with methane", "heat_of_reaction_kcal_per_mol": 6.2}
{"reaction": "NC(CCO)C(=O)NCB(O)O + methane (C) ⇌ 1-propanol (CCCO) + NCC(=O)NCB(O)O", "type": "exchange of groups with methane", "heat_of_reaction_kcal_per_mol": 7.0}
{"reaction": "NC(CCO)C(=O)NCB(O)O + chlorine (ClCl) ⇌ NC(CC(O)Cl)C(=O)NCB(O)O + hydrogen chloride (Cl)", "type": "chlorination of a saturated carbon", "heat_of_reaction_kcal_per_mol": -36.3}
{"reaction": "NC(CCO)C(=O)NCB(O)O ⇌ C=CC(N)C(=O)NCB(O)O + water (O)", "type": "loss of water", "heat_of_reaction_kcal_per_mol": 10.9}